**Computed conformers of COC(=O)[C@]1(NC(C)=O)CO[C@H](Cl)[C@@]1(Cl)/C=C/Br (isolated molecules, atoms numbered as in the SMILES, hydrogens last, machine-learned potential, ±0.1 kcal/mol)**

| conformer | shape | ΔE (kcal/mol) |
| --- | --- | --- |
| 1 | C1-O2-C3-O4 1°; O2-C3-C5-N6 135°; C3-C5-N6-C7 -53°; C5-N6-C7-C8 170°; C12-C14-C16-C17 -11° | 0.00 |
| 2 | C1-O2-C3-O4 0°; O2-C3-C5-N6 -31°; C3-C5-N6-C7 -56°; C5-N6-C7-C8 170°; C12-C14-C16-C17 -133° | 0.80 |
| 3 | C1-O2-C3-O4 -6°; O2-C3-C5-N6 162°; C3-C5-N6-C7 -162°; C5-N6-C7-C8 -176°; C12-C14-C16-C17 -137°; hydrogen bond N6-H···O4 2.07 Å | 0.90 |
| 4 | C1-O2-C3-O4 1°; O2-C3-C5-N6 137°; C3-C5-N6-C7 -52°; C5-N6-C7-C8 171°; C12-C14-C16-C17 143° | 0.97 |
| 5 | C1-O2-C3-O4 -5°; O2-C3-C5-N6 142°; C3-C5-N6-C7 -64°; C5-N6-C7-C8 165°; C12-C14-C16-C17 17° | 3.40 |